**Bonds broken and formed, computed (isolated molecules, 298.15 K, bond dissociation enthalpies in kJ/mol, from a machine-learned potential, ±3 kJ/mol)**

O=CN(CC(=O)O)Cc1ccc(F)cc1 + chloromethane (CCl) -> CCN(C=O)CC(=O)O + Fc1ccc(Cl)cc1: ΔH -0.5 kJ/mol
  broken: C-C in O=CN(CC(=O)O)Cc1ccc(F)cc1 414.1, C-Cl in chloromethane (CCl) 349.7
  formed: C-C in CCN(C=O)CC(=O)O 358.6, C-Cl in Fc1ccc(Cl)cc1 405.7

O=CN(CC1CO1)CC(F)(F)F + hydrogen ([H][H]) -> CC(F)(F)F + O=CNCC1CO1: ΔH -72.8 kJ/mol
  broken: C-N in O=CN(CC1CO1)CC(F)(F)F 398.3, H-H in hydrogen ([H][H]) 435.4
  formed: C-H in CC(F)(F)F 444.0, N-H in O=CNCC1CO1 462.5

O=CN(CCCO)CC(F)(F)F + chloromethane (CCl) -> CN(C=O)CCCO + FC(F)(F)CCl: ΔH -4.2 kJ/mol
  broken: N-C in O=CN(CCCO)CC(F)(F)F 384.3, C-Cl in chloromethane (CCl) 349.7
  formed: N-C in CN(C=O)CCCO 392.7, C-Cl in FC(F)(F)CCl 345.5

O=CN(CCc1ccccc1)CC1CCC1 + hydrogen peroxide (OO) -> water (O) + O=C(O)N(CCc1ccccc1)CC1CCC1: ΔH -344.7 kJ/mol
  broken: H-C in O=CN(CCc1ccccc1)CC1CCC1 392.7, O-O in hydrogen peroxide (OO) 209.5
  formed: H-O in water (O) 496.4, C-O in O=C(O)N(CCc1ccccc1)CC1CCC1 450.5